## Reaction enthalpies from bond strengths (calculated, gas phase, 298.15 K, bond dissociation enthalpies in kJ/mol, from a machine-learned potential, ±2 kJ/mol)

CC=CC=[N+]=[N-] + CCl → CC=CC + [N-]=[N+]=CCl
Broken: C-C in CC=CC=[N+]=[N-] 428, C-Cl in CCl 350
Formed: C-C in CC=CC 424, C-Cl in [N-]=[N+]=CCl 307
ΔH = 778 - 731 = 47 kJ/mol

CC#CCOC(=O)OC + C → CC#CCC + COC(=O)O
Broken: C-O in CC#CCOC(=O)OC 314, C-H in C 438
Formed: C-C in CC#CCC 327, O-H in COC(=O)O 461
ΔH = 752 - 788 = -36 kJ/mol